## Electron affinities of radicals (computed, isolated molecules, 298.15 K, ±0.5 kcal/mol)

{"radical": "[NH]CN1CCC(F)C1", "anion": "[NH-]CN1CCC(F)C1", "electron_affinity_kcal_per_mol": 27.9}